Vibrations (computed, gas phase, harmonic):

**CS(=O)(=O)[C@@H]1CC[C@@]2(S(=O)(=O)C3(Br)CC3)CN[C@@H]2C1, C11H18BrNO4S2**

Harmonic vibrations (cm^-1): 33, 35, 45, 67, 98, 148, 159, 168, 178, 215, 227, 237, 252, 270, 282, 290, 295, 311, 334, 339, 369, 385, 414, 431, 440, 456, 499, 515, 532, 542, 600, 651, 682, 726, 748, 786, 797, 828, 848, 884, 919, 926, 938, 949, 960, 964, 971, 978, 987, 1012, 1027, 1064, 1074, 1103, 1114, 1139, 1147, 1152, 1166, 1178, 1190, 1194, 1198, 1246, 1257, 1266, 1272, 1288, 1301, 1315, 1343, 1345, 1354, 1356, 1360, 1368, 1388, 1399, 1452, 1454, 1460, 1469, 1487, 1493, 1495, 1502, 1511, 2983, 3030, 3047, 3070, 3072, 3084, 3085, 3103, 3136, 3142, 3153, 3154, 3172, 3175, 3190, 3248, 3258, 3490
Zero-point energy: 779 kJ/mol
Entropy at 298.15 K (vibrations below 60 cm^-1 counted as 60): 583.3 J/(mol K)
Rotational constants (GHz): 0.550, 0.163, 0.149

**CS(=O)(=O)[C@@H]1CC[C@]2(S(=O)(=O)C3(Br)CC3)CN[C@@H]2C1, C11H18BrNO4S2**

Harmonic vibrations (cm^-1): 29, 35, 50, 65, 89, 110, 140, 143, 162, 185, 194, 229, 240, 249, 264, 276, 286, 298, 321, 338, 352, 364, 418, 426, 457, 463, 508, 519, 542, 568, 601, 645, 693, 731, 750, 776, 788, 831, 869, 898, 901, 922, 940, 943, 967, 971, 980, 990, 1014, 1022, 1040, 1070, 1075, 1099, 1104, 1135, 1143, 1151, 1170, 1178, 1192, 1197, 1200, 1222, 1232, 1266, 1276, 1293, 1305, 1325, 1349, 1352, 1359, 1362, 1369, 1377, 1378, 1394, 1398, 1454, 1462, 1465, 1484, 1491, 1493, 1512, 1514, 3039, 3050, 3061, 3062, 3065, 3066, 3076, 3095, 3118, 3124, 3135, 3154, 3154, 3167, 3180, 3249, 3259, 3544
Zero-point energy: 778 kJ/mol
Entropy at 298.15 K (vibrations below 60 cm^-1 counted as 60): 595.2 J/(mol K)
Rotational constants (GHz): 0.549, 0.152, 0.141

**CS(=O)(=O)[C@@H]1CC[C@@H]2[C@H](CCOC[C@@H]2CO)C[C@@H]1C(=O)O, C14H24O6S**

Harmonic vibrations (cm^-1): 37, 52, 71, 74, 106, 112, 137, 148, 164, 184, 206, 211, 228, 242, 248, 266, 282, 306, 330, 339, 350, 356, 385, 414, 419, 430, 462, 481, 493, 515, 563, 576, 596, 611, 616, 654, 699, 732, 746, 778, 799, 824, 841, 857, 889, 904, 927, 950, 956, 978, 980, 988, 1009, 1010, 1020, 1042, 1066, 1083, 1099, 1112, 1123, 1145, 1153, 1157, 1175, 1189, 1195, 1206, 1227, 1244, 1253, 1261, 1279, 1285, 1299, 1309, 1316, 1322, 1342, 1350, 1352, 1360, 1364, 1368, 1377, 1382, 1386, 1393, 1403, 1404, 1411, 1414, 1419, 1428, 1457, 1469, 1473, 1490, 1494, 1500, 1510, 1517, 1519, 1529, 1790, 2980, 2991, 2994, 3001, 3007, 3024, 3034, 3047, 3048, 3054, 3063, 3069, 3071, 3072, 3080, 3091, 3095, 3104, 3108, 3123, 3164, 3197, 3743, 3765
Zero-point energy: 1016 kJ/mol
Entropy at 298.15 K (vibrations below 60 cm^-1 counted as 60): 602.0 J/(mol K)
Rotational constants (GHz): 0.518, 0.194, 0.165

**CS(=O)(=O)[C@@H]1CC[C@@H]2[C@@H](N)CC[C@@]2(F)C1, C10H18FNO2S**

Harmonic vibrations (cm^-1): 44, 59, 79, 103, 150, 196, 222, 234, 243, 252, 262, 290, 329, 332, 353, 406, 426, 449, 465, 490, 506, 535, 576, 623, 634, 716, 765, 779, 795, 851, 855, 869, 908, 923, 963, 972, 981, 989, 996, 1030, 1060, 1077, 1118, 1126, 1132, 1155, 1161, 1166, 1181, 1200, 1228, 1242, 1276, 1299, 1308, 1316, 1325, 1330, 1341, 1350, 1359, 1360, 1381, 1384, 1400, 1408, 1440, 1460, 1470, 1474, 1482, 1497, 1506, 1506, 1661, 2977, 3031, 3042, 3048, 3052, 3062, 3066, 3070, 3071, 3092, 3105, 3108, 3109, 3128, 3167, 3212, 3492, 3582
Zero-point energy: 743 kJ/mol
Entropy at 298.15 K (vibrations below 60 cm^-1 counted as 60): 500.0 J/(mol K)
Rotational constants (GHz): 1.183, 0.353, 0.322

**CS(=O)(=O)[C@@H]1CC[C@@H]2[C@H](N)CC[C@@]2(F)C1, C10H18FNO2S**

Harmonic vibrations (cm^-1): 44, 65, 80, 111, 182, 198, 226, 235, 240, 258, 285, 301, 330, 347, 368, 398, 424, 450, 469, 490, 506, 546, 601, 622, 688, 719, 761, 793, 804, 839, 854, 869, 892, 935, 951, 964, 977, 986, 990, 1012, 1036, 1084, 1116, 1130, 1132, 1150, 1159, 1164, 1169, 1212, 1232, 1245, 1271, 1284, 1307, 1319, 1323, 1326, 1340, 1347, 1359, 1361, 1380, 1388, 1401, 1410, 1438, 1461, 1469, 1474, 1483, 1496, 1502, 1503, 1657, 3004, 3030, 3042, 3052, 3060, 3065, 3070, 3071, 3073, 3089, 3108, 3109, 3126, 3128, 3167, 3210, 3501, 3588
Zero-point energy: 744 kJ/mol
Entropy at 298.15 K (vibrations below 60 cm^-1 counted as 60): 494.5 J/(mol K)
Rotational constants (GHz): 1.128, 0.373, 0.354

**CS(=O)(=O)[C@@H]1CC[C@@H]2[C@H](N)CC[C@]2(F)C1, C10H18FNO2S**

Harmonic vibrations (cm^-1): 34, 52, 104, 124, 181, 193, 203, 217, 238, 270, 303, 313, 328, 349, 355, 381, 402, 443, 470, 508, 516, 548, 588, 651, 692, 712, 759, 779, 832, 871, 877, 909, 914, 921, 950, 969, 975, 979, 998, 1019, 1046, 1076, 1086, 1106, 1138, 1145, 1164, 1169, 1183, 1207, 1229, 1232, 1269, 1283, 1296, 1320, 1327, 1342, 1348, 1350, 1359, 1366, 1379, 1386, 1390, 1399, 1413, 1462, 1465, 1476, 1488, 1498, 1505, 1513, 1660, 3002, 3041, 3047, 3051, 3054, 3056, 3062, 3076, 3086, 3098, 3101, 3105, 3110, 3132, 3166, 3178, 3504, 3587
Zero-point energy: 744 kJ/mol
Entropy at 298.15 K (vibrations below 60 cm^-1 counted as 60): 493.8 J/(mol K)
Rotational constants (GHz): 1.068, 0.350, 0.334